Geometry, computed (gas phase, Å, at the energy minimum)

COC[C@H]1CC[C@H]1CC#N, C8H13NO:

Rotational constants (GHz): 1.703, 1.218, 0.878

23
COC[C@H]1CC[C@H]1CC#N C8H13NO
C -0.027 -2.471 1.630
O -0.560 -1.210 1.283
C 0.462 -0.252 1.111
C -0.159 1.044 0.653
C 0.914 2.049 0.163
C 0.616 1.616 -1.290
C -0.728 1.047 -0.792
C -1.322 -0.205 -1.433
C -0.344 -1.269 -1.658
N 0.450 -2.088 -1.850
H 0.529 -2.413 2.571
H 0.635 -2.841 0.843
H -0.862 -3.155 1.750
H 1.199 -0.618 0.386
H 0.989 -0.087 2.060
H -0.848 1.397 1.418
H 0.618 3.079 0.351
H 1.927 1.898 0.532
H 0.582 2.388 -2.056
H 1.287 0.822 -1.616
H -1.491 1.825 -0.848
H -1.749 0.051 -2.403
H -2.118 -0.607 -0.807

COC[C@H]1CC[C@@H]1CC#N, C8H13NO:

Rotational constants (GHz): 1.761, 0.899, 0.694

23
COC[C@H]1CC[C@@H]1CC#N C8H13NO
C 0.209 -0.361 -3.284
O 0.283 -0.498 -1.883
C 0.354 0.758 -1.240
C 0.464 0.520 0.239
C 0.263 1.706 1.207
C -0.502 0.746 2.147
C -0.717 -0.185 0.935
C -0.672 -1.698 1.110
C 0.530 -2.127 1.823
N 1.492 -2.427 2.392
H 1.093 0.150 -3.676
H -0.681 0.204 -3.578
H 0.156 -1.360 -3.707
H 1.216 1.327 -1.612
H -0.551 1.342 -1.462
H 1.394 -0.004 0.466
H 1.150 2.197 1.596
H -0.403 2.454 0.776
H 0.174 0.291 2.872
H -1.383 1.123 2.661
H -1.645 0.071 0.420
H -0.679 -2.178 0.131
H -1.542 -2.049 1.666

COC[C@H]1CC[C@H]1CCl, C7H13ClO:

Rotational constants (GHz): 1.601, 1.047, 0.764

22
COC[C@H]1CC[C@H]1CCl C7H13ClO
C 2.566 -1.084 -0.281
O 1.212 -0.791 -0.026
C 0.604 -0.158 -1.137
C -0.855 0.113 -0.856
C -1.617 -1.088 -0.242
C -1.521 -0.416 1.146
C -1.180 0.916 0.434
C -0.130 1.786 1.068
Cl 0.233 3.206 0.029
H 2.976 -1.538 0.617
H 3.129 -0.176 -0.517
H 2.666 -1.784 -1.117
H 0.686 -0.810 -2.017
H 1.131 0.777 -1.363
H -1.287 0.532 -1.764
H -1.143 -2.061 -0.347
H -2.642 -1.143 -0.603
H -2.411 -0.425 1.771
H -0.670 -0.793 1.708
H -2.084 1.504 0.273
H -0.467 2.184 2.021
H 0.804 1.250 1.203

COC[C@H]1CC[C@@H]1F, C6H11FO:

Rotational constants (GHz): 3.544, 1.222, 1.051

19
COC[C@H]1CC[C@@H]1F C6H11FO
C -2.868 0.317 0.198
O -1.463 0.409 0.196
C -0.871 -0.738 -0.373
C 0.626 -0.585 -0.339
C 1.291 0.699 -0.892
C 2.334 0.586 0.247
C 1.315 -0.274 0.991
F 1.803 -1.355 1.701
H -3.254 1.228 0.646
H -3.207 -0.544 0.781
H -3.257 0.224 -0.821
H -1.170 -1.631 0.191
H -1.219 -0.864 -1.406
H 1.099 -1.467 -0.775
H 1.659 0.670 -1.913
H 0.638 1.558 -0.758
H 2.689 1.493 0.728
H 3.178 -0.030 -0.058
H 0.675 0.304 1.655

COC[C@H]1CC[C@H]1O, C6H12O2:

Rotational constants (GHz): 3.068, 1.596, 1.360

20
COC[C@H]1CC[C@H]1O C6H12O2
C -0.515 0.930 -2.456
O -0.061 0.430 -1.218
C -1.122 0.333 -0.278
C -0.625 -0.296 0.999
C 0.107 -1.649 0.827
C 1.463 -0.920 0.976
C 0.707 0.303 1.532
O 1.085 1.588 1.115
H -0.961 1.922 -2.340
H -1.259 0.261 -2.896
H 0.344 0.997 -3.117
H -1.932 -0.272 -0.704
H -1.516 1.336 -0.075
H -1.452 -0.291 1.710
H -0.098 -2.331 1.649
H -0.061 -2.165 -0.116
H 1.895 -0.690 0.005
H 2.217 -1.372 1.617
H 0.716 0.319 2.621
H 1.072 1.567 0.152

COC[C@H]1CC[C@@H]1O, C6H12O2:

Rotational constants (GHz): 3.695, 1.269, 1.005

20
COC[C@H]1CC[C@@H]1O C6H12O2
C 2.804 0.791 0.987
O 1.400 0.740 0.889
C 0.977 0.382 -0.414
C -0.523 0.343 -0.401
C -1.298 -0.326 -1.558
C -2.290 -0.874 -0.502
C -1.188 -0.675 0.541
O -1.615 -0.251 1.809
H 3.051 1.076 2.005
H 3.220 1.530 0.296
H 3.251 -0.183 0.767
H 1.360 1.103 -1.147
H 1.379 -0.607 -0.674
H -0.932 1.332 -0.189
H -0.716 -1.127 -2.015
H -1.694 0.317 -2.339
H -2.701 -1.871 -0.637
H -3.094 -0.164 -0.319
H -0.559 -1.570 0.614
H -0.832 0.033 2.287